Proton affinities (computed, isolated molecules, 298.15 K, machine-learned potential, ±0.5 kcal/mol)

**CC(=O)C1CCCC1N(C)C**

| ion formed | atom | proton affinity (kcal/mol) |
| --- | --- | --- |
| CC(=O)C1CCCC1[NH+](C)C | N | 238.5 |

**CC(=O)C1CCCC1O**

| ion formed | atom | proton affinity (kcal/mol) |
| --- | --- | --- |
| CC(=[OH+])C1CCCC1O | O | 211.6 |

**CC(=O)C1CCCC1OP(=O)(O)O**

| ion formed | atom | proton affinity (kcal/mol) |
| --- | --- | --- |
| CC(=O)C1CCCC1OP(O)(O)=[OH+] | O | 218.0 |

**CC(=O)C1CCCC1O[N+](=O)[O-]**

| ion formed | atom | proton affinity (kcal/mol) |
| --- | --- | --- |
| CC(=[OH+])C1CCCC1O[N+](=O)[O-] | O | 197.5 |

**CC(=O)C1CCCC1S**

| ion formed | atom | proton affinity (kcal/mol) |
| --- | --- | --- |
| CC(=[OH+])C1CCCC1S | O | 207.5 |
| CC(=O)C1CCCC1[SH2+] | S | 194.5 |

**CC(=O)C1CCCC1S(C)(=O)=O**

| ion formed | atom | proton affinity (kcal/mol) |
| --- | --- | --- |
| CC(=[OH+])C1CCCC1S(C)(=O)=O | O | 212.3 |